Bond strengths, computed (isolated molecules, 298.15 K, ±0.6 kcal/mol)

COc1cc(S(C)(=O)=O)cc(S(C)(=O)=O)c1

bond: radicals formed | bond dissociation enthalpy (kcal/mol)
C-O: methyl radical, [CH3] + CS(=O)(=O)c1cc([O])cc(S(C)(=O)=O)c1 | 70.0
C-S: COc1cc([S](=O)=O)cc(S(C)(=O)=O)c1 + methyl radical, [CH3] | 72.6
C-S: COc1c[c]cc(S(C)(=O)=O)c1 + C[S](=O)=O | 82.1
C-H: [CH2]Oc1cc(S(C)(=O)=O)cc(S(C)(=O)=O)c1 + hydrogen atom, [H] | 98.8
C-O: methoxy radical, C[O] + CS(=O)(=O)c1c[c]cc(S(C)(=O)=O)c1 | 103.4
C-H: [CH2]S(=O)(=O)c1cc(OC)cc(S(C)(=O)=O)c1 + hydrogen atom, [H] | 104.5
C-H: COc1[c]c(S(C)(=O)=O)cc(S(C)(=O)=O)c1 + hydrogen atom, [H] | 115.0
C-H: COc1cc(S(C)(=O)=O)[c]c(S(C)(=O)=O)c1 + hydrogen atom, [H] | 116.6

COc1cc(S)cc(CO)c1

C-O: methyl radical, [CH3] + [O]c1cc(S)cc(CO)c1 | 66.0
S-H: COc1cc([S])cc(CO)c1 + hydrogen atom, [H] | 80.8
C-O: [CH2]c1cc(S)cc(OC)c1 + hydroxyl radical, [OH] | 81.6
C-H: COc1cc(S)cc([CH]O)c1 + hydrogen atom, [H] | 83.6
C-S: COc1c[c]cc(CO)c1 + sulfanyl radical, [SH] | 87.8
C-H: [CH2]Oc1cc(S)cc(CO)c1 + hydrogen atom, [H] | 98.0
C-C: COc1c[c]cc(S)c1 + [CH2]O | 99.3
C-O: methoxy radical, C[O] + OCc1c[c]cc(S)c1 | 102.1
O-H: COc1cc(S)cc(C[O])c1 + hydrogen atom, [H] | 105.0
C-H: COc1[c]c(S)cc(CO)c1 + hydrogen atom, [H] | 113.7
C-H: COc1cc(S)[c]c(CO)c1 + hydrogen atom, [H] | 114.0
C-H: COc1[c]c(CO)cc(S)c1 + hydrogen atom, [H] | 114.1

CS(=O)(=O)c1cc(Br)cc(S(C)(=O)=O)c1

C-S: methyl radical, [CH3] + CS(=O)(=O)c1cc(Br)cc([S](=O)=O)c1 | 73.0
C-Br: CS(=O)(=O)c1c[c]cc(S(C)(=O)=O)c1 + bromine atom, [Br] | 81.2
C-S: C[S](=O)=O + CS(=O)(=O)c1c[c]cc(Br)c1 | 81.5
C-H: [CH2]S(=O)(=O)c1cc(Br)cc(S(C)(=O)=O)c1 + hydrogen atom, [H] | 104.5
C-H: CS(=O)(=O)c1[c]c(Br)cc(S(C)(=O)=O)c1 + hydrogen atom, [H] | 116.2
C-H: CS(=O)(=O)c1[c]c(S(C)(=O)=O)cc(Br)c1 + hydrogen atom, [H] | 116.2